# Bonds broken and formed (computed, isolated molecules, 298.15 K, bond dissociation enthalpies in kcal/mol, from a machine-learned potential, ±0.6 kcal/mol)

O=C(C[N+](=O)[O-])c1cccc(Br)c1 + F → Fc1cccc(Br)c1 + O=CC[N+](=O)[O-]; broken C-C in O=C(C[N+](=O)[O-])c1cccc(Br)c1 98.4, F-H in F 136.3; formed C-F in Fc1cccc(Br)c1 125.9, C-H in O=CC[N+](=O)[O-] 90.5; ΔH 234.7 - 216.4 = 18.3 kcal/mol

O=C(C[N+](=O)[O-])c1cccc(S)c1 + CCl → CC(=O)c1cccc(S)c1 + O=[N+]([O-])CCl; broken C-C in O=C(C[N+](=O)[O-])c1cccc(S)c1 80.0, C-Cl in CCl 83.6; formed C-C in CC(=O)c1cccc(S)c1 85.2, C-Cl in O=[N+]([O-])CCl 77.2; ΔH 163.6 - 162.4 = 1.2 kcal/mol

O=C(Cc1ccccc1)c1cccc(C2CC2)c1 + F → FCc1ccccc1 + O=Cc1cccc(C2CC2)c1; broken C-C in O=C(Cc1ccccc1)c1cccc(C2CC2)c1 71.8, F-H in F 136.3; formed C-F in FCc1ccccc1 98.9, C-H in O=Cc1cccc(C2CC2)c1 90.8; ΔH 208.1 - 189.7 = 18.4 kcal/mol